A relaxed molecule: computed positions (Å); atoms in the order of the SMILES, hydrogens last

# CP(C)CC(=O)S

atom x y z
C1 0.17 -1.72 0.43
P2 0.77 -0.70 -0.97
C3 1.96 0.37 -0.08
C4 -0.65 0.48 -1.21
C5 -1.19 1.08 0.06
O6 -0.65 1.94 0.69
S7 -2.74 0.34 0.58
H8 -0.08 -1.13 1.31
H9 -0.70 -2.30 0.13
H10 0.97 -2.42 0.70
H11 2.33 1.14 -0.76
H12 1.53 0.85 0.79
H13 2.81 -0.25 0.22
H14 -0.27 1.29 -1.83
H15 -1.43 -0.04 -1.76
H16 -2.83 1.08 1.69

Bonds of each atom but hydrogen, with their lengths:
C1: P2 1.83, H8 1.09, H9 1.09, H10 1.10
P2: C1 1.83, C3 1.83, C4 1.86
C3: P2 1.83, H11 1.09, H12 1.08, H13 1.09
C4: P2 1.86, C5 1.50, H14 1.09, H15 1.09
C5: C4 1.50, O6 1.20, S7 1.79
O6: C5 1.20
S7: C5 1.79, H16 1.34